# Geometry (calculated, isolated molecules, Å, at the energy minimum)

21
C6H8F2O4S
H 2.8215 -0.4790 -0.1836
H 0.8879 0.2361 -1.4136
F -1.7675 -1.0750 -1.2794
F -1.5051 -2.8871 -0.0936
O 0.7182 2.5825 0.4648
C 0.7403 0.0934 -0.3453
C -1.2311 1.9862 -1.1149
O -1.0545 1.0581 1.3162
O 1.8076 -0.7213 1.5992
H 0.6574 -2.0143 -0.6158
C 0.1675 -1.2742 0.0250
C -1.3158 -1.5518 -0.0775
C 0.7066 -1.4924 1.4345
H -1.8915 1.1703 -1.3858
S -0.2144 1.5163 0.2471
H -1.7990 2.8399 -0.7510
H -1.9117 -1.1141 0.7161
O 0.2756 -2.2148 2.2763
C 2.0706 0.0383 0.4141
H -0.5950 2.2862 -1.9427
H 2.4325 1.0167 0.7099

Structure: CS(=O)(=O)[C@H]1COC(=O)[C@H]1C(F)F

31
C15H16
H -2.1402 0.7016 -3.3797
H -0.7423 -1.4643 -3.6637
H -0.9259 1.6051 -4.2796
C -1.2056 1.2556 -3.2858
C -1.3576 -1.2561 2.6670
C -0.5053 -0.9548 3.6970
C 0.4229 0.2507 -0.2509
H 1.3830 -0.0740 4.2542
H -2.2761 -1.0425 -1.8240
H 3.7953 2.2028 2.5530
C -0.4221 -0.0560 -1.2899
C 0.1483 -0.8379 -3.6005
C 0.1544 -0.1532 1.0832
H 2.8370 0.6125 1.0187
H -0.7388 -1.2614 4.7068
H -1.3906 2.1234 -2.6542
C 2.8424 1.7426 2.7693
C 1.0360 0.1445 2.1688
C 2.3058 0.8505 1.9323
H 0.4043 -0.5179 -4.6108
H 1.3135 0.8283 -0.4594
H 0.9628 -1.4496 -3.2150
H -2.2760 -1.7989 2.8481
C 0.6957 -0.2647 3.4412
C -0.1041 0.3725 -2.7024
C -1.9068 -1.1765 0.2621
H 0.8153 0.9618 -2.6595
H 2.3381 2.0401 3.6786
C -1.0437 -0.8677 1.3432
H -2.8162 -1.7265 0.4670
C -1.6035 -0.7899 -1.0149

Structure: C=Cc1cccc2ccc(C(C)C)cc12

30
C12H18
H 0.8340 -1.3643 -0.6608
H -1.0972 1.0751 -3.1318
C 1.3410 -0.5612 1.9756
C -2.2120 -0.4168 -1.9252
H 0.9398 1.0262 -1.9072
H -3.0061 0.2231 -1.5302
C 0.3433 -0.4351 -0.3408
C 1.0416 1.6846 0.9407
C -1.8530 -1.4909 -0.9075
H -2.6109 -0.8792 -2.8298
C -1.7841 0.1169 0.9388
H -3.0961 1.6258 2.0089
C 1.3424 0.2121 0.6574
H 1.7972 2.0821 1.6207
C -1.0075 -0.9094 0.2373
H 3.0305 -0.9311 -0.0985
H 2.8116 0.6214 -0.9095
H 2.1354 -0.1889 2.6235
C -1.0192 0.4231 -2.2702
H 3.4758 0.5696 0.7194
H -0.8069 -1.7072 0.9543
C 0.1186 0.4053 -1.5719
H -2.7534 -1.9530 -0.5037
C -2.4952 0.9104 1.5048
H 1.5185 -1.6258 1.8083
H 1.0685 2.2808 0.0289
H 0.0656 1.8150 1.4008
C 2.7452 0.1115 0.0515
H 0.3969 -0.4467 2.5079
H -1.2644 -2.2732 -1.3919

Structure: C#C[C@H]1CCC=C[C@H]1C(C)(C)C

30
C12H18
H -2.8023 -0.2648 -2.2787
H -3.0412 -2.1885 2.8955
H -1.6252 -2.2956 -1.2780
H 1.3533 2.6012 -0.2591
H 1.0811 0.7153 -1.9438
H 2.1314 -0.1726 2.1393
H 2.8966 2.0346 0.3704
C -2.4513 -0.3005 -1.2462
H 2.7618 0.4020 -1.5021
H 1.5230 2.2287 1.4614
H 3.3468 -0.2566 0.8615
H 0.2208 -1.8693 0.2762
C -2.3484 -1.9015 2.1444
C 1.4253 0.4656 0.1873
C -1.2883 -1.2705 -1.1245
C 1.8151 1.9214 0.4553
C -0.6118 -1.1651 0.2519
H 1.5973 -0.9162 -1.4908
H -0.1113 0.3841 1.6385
C 1.7261 0.1447 -1.2747
H -0.5523 -1.0453 -1.8947
C -0.9879 1.3086 -0.0207
C 2.2918 -0.4168 1.0880
C -0.0736 0.2589 0.5506
C -2.0508 1.0691 -0.7924
H 2.0868 -1.4785 0.9533
H -2.6746 1.9020 -1.0941
H -3.2952 -0.6492 -0.6438
H -0.7889 2.3311 0.2733
C -1.5543 -1.5763 1.2966

Structure: C#C[C@H]1CCC=C[C@@H]1C(C)(C)C